Enthalpies of homolysis (calculated, isolated molecules, 298.15 K, machine-learned potential, ±0.5 kcal/mol)

**C#CCCOC(=N)Cc1ccco1**

{"bond": "C-H", "radicals_formed": "[C]#CCCOC(=N)Cc1ccco1 + hydrogen atom ([H])", "enthalpy_of_homolysis_kcal_per_mol": 133.2}
{"bond": "C-C", "radicals_formed": "[C]#C + [CH2]COC(=N)Cc1ccco1", "enthalpy_of_homolysis_kcal_per_mol": 125.8}
{"bond": "C-H", "radicals_formed": "C#CCCOC(=N)Cc1[c]cco1 + hydrogen atom ([H])", "enthalpy_of_homolysis_kcal_per_mol": 120.1}
{"bond": "C-H", "radicals_formed": "C#CCCOC(=N)Cc1c[c]co1 + hydrogen atom ([H])", "enthalpy_of_homolysis_kcal_per_mol": 120.0}
{"bond": "C-H", "radicals_formed": "C#CCCOC(=N)Cc1cc[c]o1 + hydrogen atom ([H])", "enthalpy_of_homolysis_kcal_per_mol": 119.9}
{"bond": "C-C", "radicals_formed": "C#CCCOC([CH2])=N + [c]1ccco1", "enthalpy_of_homolysis_kcal_per_mol": 106.4}
{"bond": "N-H", "radicals_formed": "C#CCCOC(=[N])Cc1ccco1 + hydrogen atom ([H])", "enthalpy_of_homolysis_kcal_per_mol": 100.0}
{"bond": "C-O", "radicals_formed": "C#CCC[O] + N=[C]Cc1ccco1", "enthalpy_of_homolysis_kcal_per_mol": 99.5}
{"bond": "C-H", "radicals_formed": "C#CC[CH]OC(=N)Cc1ccco1 + hydrogen atom ([H])", "enthalpy_of_homolysis_kcal_per_mol": 99.0}
{"bond": "C-H", "radicals_formed": "C#C[CH]COC(=N)Cc1ccco1 + hydrogen atom ([H])", "enthalpy_of_homolysis_kcal_per_mol": 89.8}
{"bond": "C-H", "radicals_formed": "C#CCCOC(=N)[CH]c1ccco1 + hydrogen atom ([H])", "enthalpy_of_homolysis_kcal_per_mol": 83.5}
{"bond": "C-O", "radicals_formed": "C#CC[CH2] + N=C([O])Cc1ccco1", "enthalpy_of_homolysis_kcal_per_mol": 82.6}
{"bond": "C-C", "radicals_formed": "C#CCCO[C]=N + [CH2]c1ccco1", "enthalpy_of_homolysis_kcal_per_mol": 79.3}
{"bond": "C-C", "radicals_formed": "C#C[CH2] + [CH2]OC(=N)Cc1ccco1", "enthalpy_of_homolysis_kcal_per_mol": 78.2}

**C#CCCOC(C)=N**

{"bond": "C-H", "radicals_formed": "[C]#CCCOC(C)=N + hydrogen atom ([H])", "enthalpy_of_homolysis_kcal_per_mol": 133.2}
{"bond": "C-C", "radicals_formed": "[C]#C + [CH2]COC(C)=N", "enthalpy_of_homolysis_kcal_per_mol": 125.4}
{"bond": "C-H", "radicals_formed": "C#CC[CH]OC(C)=N + hydrogen atom ([H])", "enthalpy_of_homolysis_kcal_per_mol": 99.1}
{"bond": "N-H", "radicals_formed": "C#CCCOC(C)=[N] + hydrogen atom ([H])", "enthalpy_of_homolysis_kcal_per_mol": 98.3}
{"bond": "C-O", "radicals_formed": "C#CCC[O] + C[C]=N", "enthalpy_of_homolysis_kcal_per_mol": 97.7}
{"bond": "C-H", "radicals_formed": "C#CCCOC([CH2])=N + hydrogen atom ([H])", "enthalpy_of_homolysis_kcal_per_mol": 96.6}
{"bond": "C-C", "radicals_formed": "C#CCCO[C]=N + methyl radical ([CH3])", "enthalpy_of_homolysis_kcal_per_mol": 95.4}
{"bond": "C-H", "radicals_formed": "C#C[CH]COC(C)=N + hydrogen atom ([H])", "enthalpy_of_homolysis_kcal_per_mol": 90.0}
{"bond": "C-O", "radicals_formed": "C#CC[CH2] + CC(=N)[O]", "enthalpy_of_homolysis_kcal_per_mol": 80.7}
{"bond": "C-C", "radicals_formed": "C#C[CH2] + [CH2]OC(C)=N", "enthalpy_of_homolysis_kcal_per_mol": 78.1}

**C#CCOC(=N)CSC**

{"bond": "C-H", "radicals_formed": "[C]#CCOC(=N)CSC + hydrogen atom ([H])", "enthalpy_of_homolysis_kcal_per_mol": 133.7}
{"bond": "C-C", "radicals_formed": "[C]#C + [CH2]OC(=N)CSC", "enthalpy_of_homolysis_kcal_per_mol": 121.4}
{"bond": "N-H", "radicals_formed": "C#CCOC(=[N])CSC + hydrogen atom ([H])", "enthalpy_of_homolysis_kcal_per_mol": 100.0}
{"bond": "C-O", "radicals_formed": "C#CC[O] + CSC[C]=N", "enthalpy_of_homolysis_kcal_per_mol": 99.8}
{"bond": "C-H", "radicals_formed": "C#CCOC(=N)CS[CH2] + hydrogen atom ([H])", "enthalpy_of_homolysis_kcal_per_mol": 94.9}
{"bond": "C-H", "radicals_formed": "C#CCOC(=N)[CH]SC + hydrogen atom ([H])", "enthalpy_of_homolysis_kcal_per_mol": 90.9}
{"bond": "C-C", "radicals_formed": "C#CCO[C]=N + [CH2]SC", "enthalpy_of_homolysis_kcal_per_mol": 87.8}
{"bond": "C-H", "radicals_formed": "C#C[CH]OC(=N)CSC + hydrogen atom ([H])", "enthalpy_of_homolysis_kcal_per_mol": 87.5}
{"bond": "C-S", "radicals_formed": "C#CCOC(=N)C[S] + methyl radical ([CH3])", "enthalpy_of_homolysis_kcal_per_mol": 74.6}
{"bond": "C-O", "radicals_formed": "C#C[CH2] + CSCC(=N)[O]", "enthalpy_of_homolysis_kcal_per_mol": 68.8}
{"bond": "C-S", "radicals_formed": "C#CCOC([CH2])=N + C[S]", "enthalpy_of_homolysis_kcal_per_mol": 67.7}

**C#CCOC(=N)Cc1ccc(Cl)cc1**

{"bond": "C-H", "radicals_formed": "[C]#CCOC(=N)Cc1ccc(Cl)cc1 + hydrogen atom ([H])", "enthalpy_of_homolysis_kcal_per_mol": 130.4}
{"bond": "C-C", "radicals_formed": "[C]#C + [CH2]OC(=N)Cc1ccc(Cl)cc1", "enthalpy_of_homolysis_kcal_per_mol": 118.2}
{"bond": "C-H", "radicals_formed": "C#CCOC(=N)Cc1c[c]c(Cl)cc1 + hydrogen atom ([H])", "enthalpy_of_homolysis_kcal_per_mol": 111.4}
{"bond": "C-H", "radicals_formed": "C#CCOC(=N)Cc1[c]cc(Cl)cc1 + hydrogen atom ([H])", "enthalpy_of_homolysis_kcal_per_mol": 109.9}
{"bond": "C-O", "radicals_formed": "C#CC[O] + N=[C]Cc1ccc(Cl)cc1", "enthalpy_of_homolysis_kcal_per_mol": 96.9}
{"bond": "N-H", "radicals_formed": "C#CCOC(=[N])Cc1ccc(Cl)cc1 + hydrogen atom ([H])", "enthalpy_of_homolysis_kcal_per_mol": 96.4}
{"bond": "C-C", "radicals_formed": "C#CCOC([CH2])=N + Clc1cc[c]cc1", "enthalpy_of_homolysis_kcal_per_mol": 94.9}
{"bond": "C-Cl", "radicals_formed": "C#CCOC(=N)Cc1cc[c]cc1 + chlorine atom ([Cl])", "enthalpy_of_homolysis_kcal_per_mol": 93.7}
{"bond": "C-H", "radicals_formed": "C#C[CH]OC(=N)Cc1ccc(Cl)cc1 + hydrogen atom ([H])", "enthalpy_of_homolysis_kcal_per_mol": 84.3}
{"bond": "C-H", "radicals_formed": "C#CCOC(=N)[CH]c1ccc(Cl)cc1 + hydrogen atom ([H])", "enthalpy_of_homolysis_kcal_per_mol": 84.1}
{"bond": "C-C", "radicals_formed": "C#CCO[C]=N + [CH2]c1ccc(Cl)cc1", "enthalpy_of_homolysis_kcal_per_mol": 79.8}
{"bond": "C-O", "radicals_formed": "C#C[CH2] + N=C([O])Cc1ccc(Cl)cc1", "enthalpy_of_homolysis_kcal_per_mol": 64.2}

**C=C(C)CC(=N)OCc1ccc(C)cc1**

{"bond": "C-H", "radicals_formed": "C=C(C)CC(=N)OCc1[c]cc(C)cc1 + hydrogen atom ([H])", "enthalpy_of_homolysis_kcal_per_mol": 112.5}
{"bond": "C-H", "radicals_formed": "C=C(C)CC(=N)OCc1c[c]c(C)cc1 + hydrogen atom ([H])", "enthalpy_of_homolysis_kcal_per_mol": 112.4}
{"bond": "C-H", "radicals_formed": "[CH]=C(C)CC(=N)OCc1ccc(C)cc1 + hydrogen atom ([H])", "enthalpy_of_homolysis_kcal_per_mol": 112.3}
{"bond": "C-C", "radicals_formed": "C=C(C)CC(=N)OCc1cc[c]cc1 + methyl radical ([CH3])", "enthalpy_of_homolysis_kcal_per_mol": 103.1}
{"bond": "C-C", "radicals_formed": "[CH2]OC(=N)CC(=C)C + Cc1cc[c]cc1", "enthalpy_of_homolysis_kcal_per_mol": 101.7}
{"bond": "C-C", "radicals_formed": "C=[C]CC(=N)OCc1ccc(C)cc1 + methyl radical ([CH3])", "enthalpy_of_homolysis_kcal_per_mol": 100.2}
{"bond": "C-O", "radicals_formed": "C=C(C)C[C]=N + Cc1ccc(C[O])cc1", "enthalpy_of_homolysis_kcal_per_mol": 99.2}
{"bond": "N-H", "radicals_formed": "C=C(C)CC(=[N])OCc1ccc(C)cc1 + hydrogen atom ([H])", "enthalpy_of_homolysis_kcal_per_mol": 97.8}
{"bond": "C-C", "radicals_formed": "C=[C]C + [CH2]C(=N)OCc1ccc(C)cc1", "enthalpy_of_homolysis_kcal_per_mol": 93.3}
{"bond": "C-H", "radicals_formed": "[CH2]c1ccc(COC(=N)CC(=C)C)cc1 + hydrogen atom ([H])", "enthalpy_of_homolysis_kcal_per_mol": 89.3}
{"bond": "C-H", "radicals_formed": "[CH2]C(=C)CC(=N)OCc1ccc(C)cc1 + hydrogen atom ([H])", "enthalpy_of_homolysis_kcal_per_mol": 88.7}
{"bond": "C-H", "radicals_formed": "C=C(C)CC(=N)O[CH]c1ccc(C)cc1 + hydrogen atom ([H])", "enthalpy_of_homolysis_kcal_per_mol": 86.8}
{"bond": "C-H", "radicals_formed": "C=C(C)[CH]C(=N)OCc1ccc(C)cc1 + hydrogen atom ([H])", "enthalpy_of_homolysis_kcal_per_mol": 86.7}
{"bond": "C-C", "radicals_formed": "[CH2]C(=C)C + Cc1ccc(CO[C]=N)cc1", "enthalpy_of_homolysis_kcal_per_mol": 81.5}
{"bond": "C-O", "radicals_formed": "C=C(C)CC(=N)[O] + [CH2]c1ccc(C)cc1", "enthalpy_of_homolysis_kcal_per_mol": 68.8}

**C=C(C)COC(=N)CC#CC**

{"bond": "C-C", "radicals_formed": "[C]#CCC(=N)OCC(=C)C + methyl radical ([CH3])", "enthalpy_of_homolysis_kcal_per_mol": 126.3}
{"bond": "C-C", "radicals_formed": "[CH2]C(=N)OCC(=C)C + [C]#CC", "enthalpy_of_homolysis_kcal_per_mol": 118.8}
{"bond": "C-H", "radicals_formed": "[CH]=C(C)COC(=N)CC#CC + hydrogen atom ([H])", "enthalpy_of_homolysis_kcal_per_mol": 112.4}
{"bond": "C-C", "radicals_formed": "C=[C]COC(=N)CC#CC + methyl radical ([CH3])", "enthalpy_of_homolysis_kcal_per_mol": 101.2}
{"bond": "C-O", "radicals_formed": "C=C(C)C[O] + CC#CC[C]=N", "enthalpy_of_homolysis_kcal_per_mol": 100.9}
{"bond": "N-H", "radicals_formed": "C=C(C)COC(=[N])CC#CC + hydrogen atom ([H])", "enthalpy_of_homolysis_kcal_per_mol": 100.5}
{"bond": "C-C", "radicals_formed": "C=[C]C + [CH2]OC(=N)CC#CC", "enthalpy_of_homolysis_kcal_per_mol": 97.7}
{"bond": "C-H", "radicals_formed": "[CH2]C#CCC(=N)OCC(=C)C + hydrogen atom ([H])", "enthalpy_of_homolysis_kcal_per_mol": 91.4}
{"bond": "C-H", "radicals_formed": "[CH2]C(=C)COC(=N)CC#CC + hydrogen atom ([H])", "enthalpy_of_homolysis_kcal_per_mol": 89.4}
{"bond": "C-H", "radicals_formed": "C=C(C)[CH]OC(=N)CC#CC + hydrogen atom ([H])", "enthalpy_of_homolysis_kcal_per_mol": 85.0}
{"bond": "C-H", "radicals_formed": "C=C(C)COC(=N)[CH]C#CC + hydrogen atom ([H])", "enthalpy_of_homolysis_kcal_per_mol": 84.6}
{"bond": "C-C", "radicals_formed": "C=C(C)CO[C]=N + [CH2]C#CC", "enthalpy_of_homolysis_kcal_per_mol": 83.1}
{"bond": "C-O", "radicals_formed": "[CH2]C(=C)C + CC#CCC(=N)[O]", "enthalpy_of_homolysis_kcal_per_mol": 68.9}

**C=C(C)COC(=N)Cc1ccc(F)cc1**

{"bond": "C-F", "radicals_formed": "C=C(C)COC(=N)Cc1cc[c]cc1 + fluorine atom ([F])", "enthalpy_of_homolysis_kcal_per_mol": 126.5}
{"bond": "C-H", "radicals_formed": "C=C(C)COC(=N)Cc1c[c]c(F)cc1 + hydrogen atom ([H])", "enthalpy_of_homolysis_kcal_per_mol": 115.3}
{"bond": "C-H", "radicals_formed": "C=C(C)COC(=N)Cc1[c]cc(F)cc1 + hydrogen atom ([H])", "enthalpy_of_homolysis_kcal_per_mol": 113.2}
{"bond": "C-H", "radicals_formed": "[CH]=C(C)COC(=N)Cc1ccc(F)cc1 + hydrogen atom ([H])", "enthalpy_of_homolysis_kcal_per_mol": 112.4}
{"bond": "C-C", "radicals_formed": "C=[C]COC(=N)Cc1ccc(F)cc1 + methyl radical ([CH3])", "enthalpy_of_homolysis_kcal_per_mol": 101.4}
{"bond": "C-O", "radicals_formed": "C=C(C)C[O] + N=[C]Cc1ccc(F)cc1", "enthalpy_of_homolysis_kcal_per_mol": 99.6}
{"bond": "N-H", "radicals_formed": "C=C(C)COC(=[N])Cc1ccc(F)cc1 + hydrogen atom ([H])", "enthalpy_of_homolysis_kcal_per_mol": 98.6}
{"bond": "C-C", "radicals_formed": "[CH2]C(=N)OCC(=C)C + Fc1cc[c]cc1", "enthalpy_of_homolysis_kcal_per_mol": 98.2}
{"bond": "C-C", "radicals_formed": "C=[C]C + [CH2]OC(=N)Cc1ccc(F)cc1", "enthalpy_of_homolysis_kcal_per_mol": 97.7}
{"bond": "C-H", "radicals_formed": "[CH2]C(=C)COC(=N)Cc1ccc(F)cc1 + hydrogen atom ([H])", "enthalpy_of_homolysis_kcal_per_mol": 89.4}
{"bond": "C-H", "radicals_formed": "C=C(C)COC(=N)[CH]c1ccc(F)cc1 + hydrogen atom ([H])", "enthalpy_of_homolysis_kcal_per_mol": 87.4}
{"bond": "C-H", "radicals_formed": "C=C(C)[CH]OC(=N)Cc1ccc(F)cc1 + hydrogen atom ([H])", "enthalpy_of_homolysis_kcal_per_mol": 84.8}
{"bond": "C-C", "radicals_formed": "C=C(C)CO[C]=N + [CH2]c1ccc(F)cc1", "enthalpy_of_homolysis_kcal_per_mol": 82.7}
{"bond": "C-O", "radicals_formed": "[CH2]C(=C)C + N=C([O])Cc1ccc(F)cc1", "enthalpy_of_homolysis_kcal_per_mol": 68.0}

**C=CCC(=N)OCC#N**

{"bond": "C-C", "radicals_formed": "[CH2]OC(=N)CC=C + [C]#N", "enthalpy_of_homolysis_kcal_per_mol": 115.4}
{"bond": "C-H", "radicals_formed": "[CH]=CCC(=N)OCC#N + hydrogen atom ([H])", "enthalpy_of_homolysis_kcal_per_mol": 111.6}
{"bond": "C-H", "radicals_formed": "C=[C]CC(=N)OCC#N + hydrogen atom ([H])", "enthalpy_of_homolysis_kcal_per_mol": 108.7}
{"bond": "C-O", "radicals_formed": "C=CC[C]=N + N#CC[O]", "enthalpy_of_homolysis_kcal_per_mol": 100.8}
{"bond": "N-H", "radicals_formed": "C=CCC(=[N])OCC#N + hydrogen atom ([H])", "enthalpy_of_homolysis_kcal_per_mol": 100.7}
{"bond": "C-C", "radicals_formed": "vinyl radical ([CH]=C) + [CH2]C(=N)OCC#N", "enthalpy_of_homolysis_kcal_per_mol": 95.0}
{"bond": "C-H", "radicals_formed": "C=CCC(=N)O[CH]C#N + hydrogen atom ([H])", "enthalpy_of_homolysis_kcal_per_mol": 90.2}
{"bond": "C-H", "radicals_formed": "C=C[CH]C(=N)OCC#N + hydrogen atom ([H])", "enthalpy_of_homolysis_kcal_per_mol": 85.2}
{"bond": "C-C", "radicals_formed": "allyl radical ([CH2]C=C) + N#CCO[C]=N", "enthalpy_of_homolysis_kcal_per_mol": 82.1}
{"bond": "C-O", "radicals_formed": "C=CCC(=N)[O] + [CH2]C#N", "enthalpy_of_homolysis_kcal_per_mol": 69.9}